A molecule relaxed and distorted, calculated positions (Å). Atoms in the order of the SMILES, hydrogens last

# C=C[C@H](N)C[C@@H](C=C)[C@H]1CO1

0.159 eV higher:
26
positions
C 3.824 -0.023 0.249
C 2.766 -0.831 0.241
C 1.383 -0.401 0.622
N 0.919 -1.257 1.720
C 0.438 -0.547 -0.568
C -1.024 -0.197 -0.258
C -1.148 1.197 0.280
C -1.629 1.494 1.488
C -1.837 -0.402 -1.515
C -2.996 0.412 -1.868
O -1.733 0.615 -2.515
H 4.805 -0.374 -0.036
H 3.732 1.015 0.542
H 2.873 -1.873 -0.045
H 1.422 0.658 0.906
H 0.066 -0.879 2.114
H 1.605 -1.248 2.464
H 0.485 -1.579 -0.922
H 0.824 0.163 -1.458
H -1.409 -0.901 0.486
H -0.804 1.991 -0.373
H -1.682 2.513 1.839
H -1.987 0.720 2.156
H -1.790 -1.409 -1.920
H -3.299 1.213 -1.206
H -3.767 -0.005 -2.503

Relaxed:
26
positions
C 3.824 -0.023 0.249
C 2.766 -0.831 0.241
C 1.383 -0.401 0.622
N 0.919 -1.257 1.720
C 0.438 -0.547 -0.568
C -1.024 -0.197 -0.258
C -1.148 1.197 0.280
C -1.629 1.494 1.488
C -1.837 -0.402 -1.515
C -2.996 0.412 -1.868
O -1.733 0.615 -2.515
H 4.805 -0.374 -0.036
H 3.732 1.015 0.542
H 2.873 -1.873 -0.045
H 1.422 0.658 0.906
H 0.066 -0.879 2.114
H 1.605 -1.248 2.464
H 0.485 -1.579 -0.922
H 0.789 0.099 -1.377
H -1.409 -0.901 0.486
H -0.804 1.991 -0.373
H -1.682 2.513 1.839
H -1.987 0.720 2.156
H -1.790 -1.409 -1.920
H -3.299 1.213 -1.206
H -3.767 -0.005 -2.503